Computed conformers of c1nc(O[C@@H]2CC[C@@H]3CSCC[C@H]3O2)cc2n[nH]nc12 (gas phase, atoms numbered as in the SMILES, hydrogens last, ±0.1 kcal/mol)

conformer: shape | ΔE (kcal/mol)
- 1: N2-C3-O4-C5 26°; C3-O4-C5-C6 -171°; O4 on C5 axial; C9 on C8 equatorial; C12 on C13 equatorial; C7 on C8 equatorial; O14 on C13 equatorial | 0.00
- 2: N2-C3-O4-C5 -1°; C3-O4-C5-C6 -82°; O4 on C5 axial; C9 on C8 equatorial; C12 on C13 equatorial; C7 on C8 equatorial; O14 on C13 equatorial | 1.29
- 3: N2-C3-O4-C5 25°; C3-O4-C5-C6 -170° | 5.42
- 4: N2-C3-O4-C5 30°; C3-O4-C5-C6 -172° | 5.44